## Geometry (computed, isolated molecules, Å, at the energy minimum)

39
C17H17NO2S2
C -2.375 0.479 -0.709
C -1.923 0.465 -3.059
H 5.167 0.887 1.090
C -3.320 0.510 -3.270
C 1.715 -1.592 -0.604
H 2.075 -0.676 -2.539
C 4.079 0.869 1.049
S 3.521 0.980 2.768
C 2.560 -1.373 -1.857
H 1.995 -2.528 -0.117
O -0.754 -1.540 1.969
H -0.387 0.432 -1.567
C -1.999 0.463 0.654
H 3.893 -1.256 1.023
C 1.746 0.806 2.485
H -5.753 0.596 -0.246
C 2.040 -0.426 0.318
H 1.738 -1.340 2.249
C 3.561 -0.408 0.421
H 1.733 0.504 -0.176
C -4.296 0.546 1.330
C -2.923 0.498 1.658
H -5.024 0.569 2.128
N -4.212 0.544 -2.308
H 2.765 -2.298 -2.389
H -1.253 0.445 -3.906
H 0.654 -1.651 -0.853
H -2.602 0.476 2.688
C -1.448 0.453 -1.776
H -3.707 0.521 -4.282
S 4.140 -0.640 -1.293
H 3.741 1.738 0.482
C 1.391 -0.463 1.702
O -0.633 0.466 0.922
C -0.105 -0.613 1.576
C -4.708 0.561 0.024
C -3.756 0.529 -1.023
H 1.369 1.683 1.958
H 1.294 0.787 3.477
SMILES: O=C(Oc1cccc2ncccc12)[C@@H]1CSC[C@@H]2SCC[C@H]21

39
C17H17NO2S2
H -1.353 4.102 0.574
H 0.466 1.832 1.497
N 3.512 -2.571 -2.516
H -2.500 2.472 4.189
C 3.887 -1.327 -2.708
C 0.601 -4.384 -1.304
C -0.428 2.445 1.598
O 0.216 -0.551 0.994
H -0.836 0.185 3.047
C -0.291 -3.333 -0.997
H -2.534 2.228 1.584
C -1.678 0.870 2.972
C -1.540 1.998 3.992
S -0.417 3.235 3.244
H 0.411 4.098 0.472
H 3.463 0.792 -2.613
C 1.377 -1.715 -1.710
C 1.821 -0.392 -1.930
H -2.818 2.180 -0.778
C -1.788 0.677 0.367
H -1.115 1.659 4.932
C -0.474 3.464 0.477
C -1.922 1.564 -0.876
H -2.707 0.084 0.442
H 4.885 -1.185 -3.104
H 0.287 -5.405 -1.141
H 1.180 0.448 -1.701
C -1.668 1.554 1.613
H -1.278 -3.536 -0.607
C 0.100 -2.041 -1.198
C 1.848 -4.118 -1.803
H -2.015 0.964 -1.778
C -0.668 -0.332 0.215
C 2.261 -2.780 -2.017
H -2.599 0.308 3.138
H 2.546 -4.905 -2.046
O -0.820 -1.018 -0.952
S -0.490 2.634 -1.135
C 3.079 -0.201 -2.431
SMILES: O=C(Oc1cccc2ncccc12)[C@@H]1CSC[C@H]2SCC[C@@H]21

39
C17H17NO2S2
H 1.285 -3.317 2.698
H -2.252 -3.293 1.096
H 1.638 -1.923 0.604
H -0.769 -4.071 4.272
C -0.008 -1.731 1.959
H 0.460 -0.993 2.614
O 0.481 0.836 0.971
H 2.288 4.935 -2.747
S -1.996 -2.072 3.694
C -1.472 3.993 -2.738
C 0.412 2.224 -1.859
C 0.731 3.520 -2.338
C -0.487 -3.080 3.925
H -0.101 -3.385 -0.335
H -2.938 2.470 -2.279
C 0.222 -3.107 2.576
C -1.520 -1.480 2.033
O 1.209 0.086 -1.027
C -0.946 1.834 -1.835
H -0.202 -3.891 1.947
C 3.079 3.103 -1.955
H -3.388 -1.952 1.067
C 2.776 1.808 -1.477
C 0.726 -0.076 0.234
C -1.888 2.723 -2.278
H 3.558 1.138 -1.151
C 0.607 -1.552 0.569
H 0.135 -2.605 4.681
C -0.118 -2.314 -0.539
H -1.230 0.857 -1.471
H 0.362 -2.142 -1.498
N -0.222 4.393 -2.774
C 1.476 1.395 -1.434
H -2.211 4.703 -3.088
C -2.335 -2.212 0.974
C 2.082 3.942 -2.376
H -1.724 -0.412 1.978
S -1.832 -1.776 -0.707
H 4.110 3.425 -1.985
SMILES: O=C(Oc1cccc2ncccc12)[C@@H]1CSC[C@H]2SCC[C@H]21

21
C10H10O
H 0.249 0.604 1.762
C -0.478 2.103 -0.272
H -1.164 3.861 -1.288
O 0.803 -4.120 2.560
C 1.372 -1.823 2.121
C -0.866 0.789 -2.680
H -0.597 -2.683 2.660
C 0.327 0.049 0.832
C 0.897 -1.161 0.863
C -0.396 0.090 -1.579
H 1.017 -1.730 -0.052
H -1.026 0.271 -3.615
C -1.142 2.151 -2.584
H -0.327 2.616 0.670
H 1.346 -1.104 2.944
H -0.206 -0.970 -1.666
C -0.949 2.806 -1.375
C -0.186 0.740 -0.357
H 2.382 -2.214 2.018
C 0.456 -2.969 2.482
H -1.511 2.693 -3.444
SMILES: O=CC/C=C/c1ccccc1